Acidities of CS(=O)(=O)OC(=O)CC(=O)O (calculated, gas phase, 298.15 K, machine-learned potential, ±0.02 eV):

ion formed: atom | deprotonation enthalpy (eV)
- CS(=O)(=O)OC(=O)CC(=O)[O-]: O | 14.003
- CS(=O)(=O)OC(=O)[CH-]C(=O)O: C | 14.054
- [CH2-]S(=O)(=O)OC(=O)CC(=O)O: C | 14.604